Vibrations, computed (gas phase, harmonic)

O=CN(Cc1ccc(Cl)cc1)CC(F)(F)F, C10H9ClF3NO

Frequencies (harmonic, cm-1): 14, 27, 35, 50, 73, 124, 140, 199, 256, 282, 298, 322, 337, 368, 398, 415, 420, 464, 534, 538, 554, 642, 654, 676, 729, 743, 817, 848, 849, 857, 904, 950, 968, 990, 994, 1026, 1037, 1119, 1123, 1156, 1197, 1202, 1207, 1236, 1289, 1306, 1310, 1327, 1348, 1389, 1431, 1435, 1442, 1468, 1479, 1495, 1532, 1623, 1648, 1757, 2994, 3066, 3084, 3126, 3141, 3176, 3181, 3213, 3214
Zero-point energy: 113.3 kcal/mol
Entropy at 298.15 K (vibrations below 60 cm^-1 counted as 60): 514.3 J/(mol K)
Rotational constants (GHz): 0.842, 0.219, 0.190

O=CN(Cc1ccc([N+](=O)[O-])cc1)CC1CC1, C12H14N2O3

Frequencies (harmonic, cm-1): 12, 32, 46, 51, 62, 89, 129, 143, 190, 270, 276, 284, 317, 326, 362, 386, 418, 445, 452, 521, 538, 638, 656, 698, 708, 756, 785, 816, 822, 848, 855, 861, 877, 904, 911, 964, 983, 997, 1002, 1027, 1032, 1036, 1056, 1084, 1122, 1133, 1137, 1176, 1197, 1202, 1210, 1225, 1231, 1277, 1306, 1336, 1346, 1357, 1385, 1389, 1427, 1438, 1449, 1472, 1474, 1480, 1494, 1520, 1535, 1587, 1651, 1657, 1743, 2993, 3008, 3067, 3082, 3121, 3139, 3148, 3166, 3183, 3192, 3230, 3234, 3235, 3244
Zero-point energy: 156.8 kcal/mol
Entropy at 298.15 K (vibrations below 60 cm^-1 counted as 60): 532.3 J/(mol K)
Rotational constants (GHz): 0.750, 0.251, 0.207